## Enthalpies of isomers, computed (gas phase, 298.15 K)

### C5H12N2 (±0.007 eV)

| isomer | enthalpy above the lowest of these (eV) |
| --- | --- |
| CCC/N=C\CN | 0.187 |
| CCC/N=C/CN | 0.000 |

### C5H9NO2 (±0.016 eV)

| isomer | enthalpy above the lowest of these (eV) |
| --- | --- |
| C=C(C)C[C@@H](O)N=O | 3.103 |
| COCC[C@@H](O)C#N | 1.330 |
| O=C(O)CNC1CC1 | 0.992 |
| COC(=O)C/C=C\N | 0.636 |
| C=C(C)N(C)C(=O)O | 0.267 |
| CCC(=N)CC(=O)O | 0.000 |

### C5H5N3O2S (±0.02 eV)

| isomer | enthalpy above the lowest of these (eV) |
| --- | --- |
| CSc1nnccc1[N+](=O)[O-] | 3.338 |
| CSc1ccc([N+](=O)[O-])nn1 | 3.096 |
| CSc1cncnc1[N+](=O)[O-] | 2.402 |
| Cc1nc(S)cc([N+](=O)[O-])n1 | 1.797 |
| CSc1nc(OCC#N)no1 | 1.178 |
| C[C@@H](C=O)C(=O)c1nnns1 | 0.989 |
| CS(=O)(=O)c1cc(C#N)n[nH]1 | 0.493 |
| CS(=O)(=O)c1nc(C#N)c[nH]1 | 0.000 |

### C3H7NOS (±0.007 eV)

| isomer | enthalpy above the lowest of these (eV) |
| --- | --- |
| CS[C@@H]1N[C@H]1O | 0.002 |
| CS[C@@H]1N[C@@H]1O | 0.000 |

### C7H6N4O (±0.01 eV)

| isomer | enthalpy above the lowest of these (eV) |
| --- | --- |
| O/N=C\n1cc2cccnc2n1 | 0.014 |
| O/N=C/n1cc2cccnc2n1 | 0.000 |

### C13H19N3OS2 (±0.013 eV)

| isomer | enthalpy above the lowest of these (eV) |
| --- | --- |
| O=C(NCCCc1cnsc1)[C@@H]1C[C@@H]2CCN[C@H]2S1 | 0.609 |
| O=C(NCCCc1cnsc1)[C@@H]1C[C@H]2CCN[C@@H]2S1 | 0.498 |
| O=C(NCCCc1cnsc1)[C@@H]1C[C@H]2CCN[C@H]2S1 | 0.021 |
| O=C(NCCCc1cnsc1)[C@@H]1C[C@@H]2CCN[C@@H]2S1 | 0.000 |